# Dissociation curves of C=CC(=C)OC and 2-pyridone, O=c1cccc[nH]1, O···H (calculated, isolated molecules, molecules kept rigid in the shapes that they have in contact, zero with the same shapes far apart, from a machine-learned potential, ±0.004 eV)

distance (Å),energy (eV)
1.61,-0.146
1.81,-0.336
2.01,-0.377
2.21,-0.354
2.41,-0.309
2.71,-0.238
3.01,-0.180
3.51,-0.112
4.01,-0.072
5.01,-0.032
6.01,-0.016
8.01,-0.006